Effects of one substituent, computed (gas phase, 298.15 K, from a machine-learned potential, ±0.6 kcal/mol):

Bond dissociation enthalpy:

substituent: molecule; product; bond dissociation enthalpy (kcal/mol)
dimethylamino: COC(=O)COc1cccc(N(C)C)c1; COC(=O)COc1c[c]cc(N(C)C)c1 + [H]; 112.3
aminomethyl: COC(=O)COc1cccc(CN)c1; COC(=O)COc1c[c]cc(CN)c1 + [H]; 112.6
methylthio: COC(=O)COc1cccc(SC)c1; COC(=O)COc1c[c]cc(SC)c1 + [H]; 112.6
H: COC(=O)COc1ccccc1; COC(=O)COc1c[c]ccc1 + [H]; 112.6
carboxy: COC(=O)COc1cccc(C(=O)O)c1; COC(=O)COc1c[c]cc(C(=O)O)c1 + [H]; 112.7
bromo: COC(=O)COc1cccc(Br)c1; COC(=O)COc1c[c]cc(Br)c1 + [H]; 112.8
chloro: COC(=O)COc1cccc(Cl)c1; COC(=O)COc1c[c]cc(Cl)c1 + [H]; 112.9
ethynyl: C#Cc1cccc(OCC(=O)OC)c1; C#Cc1c[c]cc(OCC(=O)OC)c1 + [H]; 113.0
formyl: COC(=O)COc1cccc(C=O)c1; COC(=O)COc1c[c]cc(C=O)c1 + [H]; 113.1
methylsulfonyl: COC(=O)COc1cccc(S(C)(=O)=O)c1; COC(=O)COc1c[c]cc(S(C)(=O)=O)c1 + [H]; 113.2
trifluoromethyl: COC(=O)COc1cccc(C(F)(F)F)c1; COC(=O)COc1c[c]cc(C(F)(F)F)c1 + [H]; 113.4
nitro: COC(=O)COc1cccc([N+](=O)[O-])c1; COC(=O)COc1c[c]cc([N+](=O)[O-])c1 + [H]; 113.5

H: CC(=O)OC(C)c1ccccc1; [CH2]C(=O)OC(C)c1ccccc1 + [H]; 98.5
mercapto: CC(=O)OC(CS)c1ccccc1; [CH2]C(=O)OC(CS)c1ccccc1 + [H]; 98.6
bromo: CC(=O)OC(CBr)c1ccccc1; [CH2]C(=O)OC(CBr)c1ccccc1 + [H]; 98.7
methoxy: COCC(OC(C)=O)c1ccccc1; [CH2]C(=O)OC(COC)c1ccccc1 + [H]; 98.8
methylthio: CSCC(OC(C)=O)c1ccccc1; [CH2]C(=O)OC(CSC)c1ccccc1 + [H]; 98.9
methylsulfonyl: CC(=O)OC(CS(C)(=O)=O)c1ccccc1; [CH2]C(=O)OC(CS(C)(=O)=O)c1ccccc1 + [H]; 99.5
dimethylamino: CC(=O)OC(CN(C)C)c1ccccc1; [CH2]C(=O)OC(CN(C)C)c1ccccc1 + [H]; 99.7

Loss of water:

substituent: molecule; product; reaction enthalpy (kcal/mol)
2-thienyl: OCC(CO)c1cccs1; C=C(CO)c1cccs1 + O; 6.4
4-methoxyphenyl: COc1ccc(C(CO)CO)cc1; C=C(CO)c1ccc(OC)cc1 + O; 7.2
phenyl: OCC(CO)c1ccccc1; C=C(CO)c1ccccc1 + O; 7.6
isopropyl: CC(C)C(CO)CO; C=C(CO)C(C)C + O; 8.1
aminomethyl: NCC(CO)CO; C=C(CN)CO + O; 8.4
cyano: N#CC(CO)CO; C=C(C#N)CO + O; 8.5
cyclopropyl: OCC(CO)C1CC1; C=C(CO)C1CC1 + O; 8.5
mercapto: OCC(S)CO; C=C(S)CO + O; 9.4
carboxymethyl: O=C(O)CC(CO)CO; C=C(CO)CC(=O)O + O; 9.7
acetoxy: CC(=O)OC(CO)CO; C=C(CO)OC(C)=O + O; 10.2
H: OCCCO; C=CCO + O; 10.5
chloro: OCC(Cl)CO; C=C(Cl)CO + O; 10.5